Relaxed molecules, computed positions (Å). Atoms in the order of the SMILES, hydrogens last

12
C5H5BrO
O -2.803 2.098 -0.748
C -2.029 1.435 -0.092
C -0.874 0.732 -0.655
C -0.059 0.016 0.139
C 1.097 -0.701 -0.347
C 1.939 -1.430 0.396
Br 1.775 -1.663 2.253
H -2.160 1.324 0.999
H -0.713 0.819 -1.722
H -0.270 -0.034 1.202
H 1.308 -0.651 -1.408
H 2.789 -1.946 -0.018

Bonds of each atom but hydrogen, with their lengths:
O1: C2 1.212
C2: O1 1.212, C3 1.465, H8 1.104
C3: C2 1.465, C4 1.344, H9 1.083
C4: C3 1.344, C5 1.445, H10 1.085
C5: C4 1.445, C6 1.339, H11 1.083
C6: C5 1.339, Br7 1.879, H12 1.077
Br7: C6 1.879

Double bonds: O1=C2, C3=C4, C5=C6

C3=C4 E: C2 and C5 on opposite sides
C5=C6 Z: C4 and Br7 on the same side

SMILES: O=C/C=C/C=C\Br

32
C14H17Cl
C -4.597 1.812 -0.230
C -3.807 0.791 0.103
C -2.320 0.774 -0.052
C -1.629 0.586 1.302
C -0.113 0.525 1.161
C 0.316 -0.587 0.199
C 1.815 -0.674 0.069
C 2.500 -1.824 0.455
C 3.884 -1.919 0.341
C 4.593 -0.841 -0.166
Cl 6.316 -0.941 -0.312
C 3.940 0.321 -0.559
C 2.559 0.395 -0.438
C -0.366 -0.396 -1.158
C -1.882 -0.333 -1.015
H -5.668 1.762 -0.097
H -4.187 2.723 -0.645
H -4.251 -0.110 0.516
H -2.004 1.738 -0.469
H -1.915 1.395 1.976
H -1.990 -0.345 1.752
H 0.355 0.368 2.135
H 0.256 1.484 0.784
H -0.034 -1.538 0.615
H 1.945 -2.664 0.853
H 4.407 -2.815 0.642
H 4.510 1.151 -0.951
H 2.057 1.303 -0.746
H -0.006 0.532 -1.612
H -0.081 -1.207 -1.830
H -2.349 -0.178 -1.988
H -2.253 -1.292 -0.635

Bonds of each atom but hydrogen, with their lengths:
C1: C2 1.333, H16 1.080, H17 1.082
C2: C1 1.333, C3 1.495, H18 1.086
C3: C2 1.495, C4 1.532, C15 1.531, H19 1.097
C4: C3 1.532, C5 1.524, H20 1.091, H21 1.095
C5: C4 1.524, C6 1.532, H22 1.092, H23 1.095
C6: C5 1.532, C7 1.507, C14 1.531, H24 1.095
C7: C6 1.507, C8 1.393, C13 1.398
C8: C7 1.393, C9 1.392, H25 1.083
C9: C8 1.392, C10 1.386, H26 1.080
C10: C9 1.386, Cl11 1.732, C12 1.390
Cl11: C10 1.732
C12: C10 1.390, C13 1.388, H27 1.080
C13: C7 1.398, C12 1.388, H28 1.082
C14: C6 1.531, C15 1.524, H29 1.094, H30 1.091
C15: C3 1.531, C14 1.524, H31 1.090, H32 1.096

Double bond: C1=C2
Aromatic bonds: C7:C8, C7:C13, C8:C9, C9:C10, C10:C12, C12:C13

C6 [C@H]: H24, C7, C14 anticlockwise seen from C5

SMILES: C=C[C@H]1CC[C@H](c2ccc(Cl)cc2)CC1

13
C4H7ClSi
C 2.484 -0.614 0.541
C 1.403 -0.185 0.857
C 0.081 0.339 1.195
C -0.670 0.876 -0.034
Si -1.013 -0.386 -1.361
Cl -1.982 -1.982 -0.501
H 3.437 -0.998 0.275
H 0.193 1.131 1.936
H -0.503 -0.454 1.665
H -1.627 1.292 0.287
H -0.104 1.694 -0.486
H 0.211 -0.897 -1.993
H -1.910 0.184 -2.379

Bonds of each atom but hydrogen, with their lengths:
C1: C2 1.205, H7 1.061
C2: C1 1.205, C3 1.462
C3: C2 1.462, C4 1.537, H8 1.090, H9 1.091
C4: C3 1.537, Si5 1.863, H10 1.092, H11 1.093
Si5: C4 1.863, Cl6 2.056, H12 1.469, H13 1.472
Cl6: Si5 2.056

Triple bond: C1#C2

SMILES: C#CCC[SiH2]Cl

15
C4H6BrNO3
C 1.017 1.732 -1.152
C -0.041 0.750 -0.746
O -1.226 0.986 -0.823
C 0.446 -0.590 -0.221
C -0.666 -1.340 0.457
Br -0.073 -3.070 1.068
N -1.166 -0.594 1.669
O -2.300 -0.842 2.026
O -0.397 0.189 2.205
H 1.548 2.065 -0.260
H 1.748 1.259 -1.808
H 0.562 2.584 -1.647
H 1.286 -0.452 0.458
H 0.802 -1.183 -1.066
H -1.538 -1.491 -0.163

Bonds of each atom but hydrogen, with their lengths:
C1: C2 1.500, H10 1.090, H11 1.090, H12 1.085
C2: C1 1.500, O3 1.211, C4 1.519
O3: C2 1.211
C4: C2 1.519, C5 1.503, H13 1.089, H14 1.092
C5: C4 1.503, Br6 1.928, N7 1.508, H15 1.081
Br6: C5 1.928
N7: C5 1.508, O8 1.214, O9 1.221
O8: N7 1.214
O9: N7 1.221

Double bonds: C2=O3, N7=O8

C5 [C@@H]: H15, Br6, N7 clockwise seen from C4

SMILES: CC(=O)C[C@@H](Br)[N+](=O)[O-]